Calculated reaction energies (gas phase, 298.15 K, ±4 kJ/mol)

reaction: type; ΔH (kJ/mol); ΔG (kJ/mol); log10 K
CSc1ccc(Cc2ccccc2)cc1 + chlorine, ClCl -> CSc1ccc(C(Cl)c2ccccc2)cc1 + hydrogen chloride, Cl: chlorination of a saturated carbon; -118; -115; 20.2
CSc1ccc(Cc2ccccc2)cc1 + chlorine, ClCl -> ClCSc1ccc(Cc2ccccc2)cc1 + hydrogen chloride, Cl: chlorination of a saturated carbon; -113; -110; 19.2
CSc1ccc(Cc2ccccc2)cc1 + chlorine, ClCl -> CSc1ccc(Cc2cccc(Cl)c2)cc1 + hydrogen chloride, Cl: chlorination of the aromatic ring; -123; -120; 21.0
CSc1ccc(Cc2ccccc2)cc1 + nitric acid, O[N+](=O)[O-] -> CSc1ccc(Cc2cccc([N+](=O)[O-])c2)cc1 + water, O: nitration of the aromatic ring with nitric acid; -129; -121; 21.2